# Calculated bonds broken and formed (gas phase, 298.15 K, bond dissociation enthalpies in kJ/mol, from a machine-learned potential, ±1.9 kJ/mol)

COCC(C)CS + Cl → CC(CS)CCl + CO: ΔH -4.3 kJ/mol
  broken: C-O in COCC(C)CS 363.3, Cl-H in Cl 431.1
  formed: C-Cl in CC(CS)CCl 360.6, O-H in CO 438.1